Computed bonds broken and formed (gas phase, 298.15 K, bond dissociation enthalpies in kcal/mol, from a machine-learned potential, ±0.6 kcal/mol)

CC(C)c1cscc1C(C)C + chlorine (ClCl) → CC(C)Cl + CC(C)c1cscc1Cl: ΔH -22.3 kcal/mol
  broken: C-C in CC(C)c1cscc1C(C)C 102.5, Cl-Cl in chlorine (ClCl) 57.8
  formed: C-Cl in CC(C)Cl 85.3, C-Cl in CC(C)c1cscc1Cl 97.3